**Conformers (computed, gas phase, atoms numbered as in the SMILES, hydrogens last, machine-learned potential, ±0.1 kcal/mol)**

**CCO[C@]1(OC)CC[C@@H](Cl)C[C@@H]1N**

{"conformer": "1", "shape": "C1-C2-O3-C4 170°; C2-O3-C4-O5 -63°; O3-C4-O5-C6 -59°; C11-C12-N13-H30 -71°; O3 on C4 equatorial; O5 on C4 axial; Cl10 on C9 equatorial; N13 on C12 axial", "delta_e_kcal_per_mol": 0.00}
{"conformer": "2", "shape": "C1-C2-O3-C4 171°; C2-O3-C4-O5 -62°; O3-C4-O5-C6 -60°; C11-C12-N13-H30 -96°; O3 on C4 equatorial; O5 on C4 axial; Cl10 on C9 equatorial; N13 on C12 axial", "delta_e_kcal_per_mol": 0.06}
{"conformer": "3", "shape": "C1-C2-O3-C4 177°; C2-O3-C4-O5 55°; O3-C4-O5-C6 -102°; C11-C12-N13-H30 177°; O3 on C4 axial; O5 on C4 equatorial; Cl10 on C9 axial; N13 on C12 equatorial", "delta_e_kcal_per_mol": 0.90}
{"conformer": "4", "shape": "C1-C2-O3-C4 -70°; C2-O3-C4-O5 75°; O3-C4-O5-C6 59°; C11-C12-N13-H30 -178°; O3 on C4 equatorial; O5 on C4 axial; Cl10 on C9 equatorial; N13 on C12 axial", "delta_e_kcal_per_mol": 1.35}
{"conformer": "5", "shape": "C1-C2-O3-C4 172°; C2-O3-C4-O5 59°; O3-C4-O5-C6 -93°; C11-C12-N13-H30 62°; O3 on C4 equatorial; O5 on C4 axial; Cl10 on C9 equatorial; N13 on C12 axial", "delta_e_kcal_per_mol": 2.20}

**CCOC1(OC)CCCC1**

{"conformer": "1", "shape": "C1-C2-O3-C4 164°; C2-O3-C4-O5 -63°; O3-C4-O5-C6 -60°", "delta_e_kcal_per_mol": 0.00}
{"conformer": "2", "shape": "C1-C2-O3-C4 177°; C2-O3-C4-O5 -60°; O3-C4-O5-C6 -62°", "delta_e_kcal_per_mol": 0.02}
{"conformer": "3", "shape": "C1-C2-O3-C4 175°; C2-O3-C4-O5 -61°; O3-C4-O5-C6 -61°", "delta_e_kcal_per_mol": 0.04}
{"conformer": "4", "shape": "C1-C2-O3-C4 -104°; C2-O3-C4-O5 61°; O3-C4-O5-C6 68°", "delta_e_kcal_per_mol": 1.57}

**CCO[C@]1(OC)CSCN1**

{"conformer": "1", "shape": "C1-C2-O3-C4 -175°; C2-O3-C4-O5 59°; O3-C4-O5-C6 60°", "delta_e_kcal_per_mol": 0.00}
{"conformer": "2", "shape": "C1-C2-O3-C4 175°; C2-O3-C4-O5 -61°; O3-C4-O5-C6 -58°", "delta_e_kcal_per_mol": 0.13}
{"conformer": "3", "shape": "C1-C2-O3-C4 -170°; C2-O3-C4-O5 -50°; O3-C4-O5-C6 -66°", "delta_e_kcal_per_mol": 1.39}
{"conformer": "4", "shape": "C1-C2-O3-C4 -64°; C2-O3-C4-O5 83°; O3-C4-O5-C6 54°", "delta_e_kcal_per_mol": 3.12}

**CCO[C@]1(O[C@H]2[C@H]3NCC[C@H]3C[C@H]2NN)CO1**

{"conformer": "1", "shape": "C1-C2-O3-C4 -167°; C2-O3-C4-O5 -62°; O3-C4-O5-C6 174°; C4-O5-C6-C7 114°; C12-C13-N14-N15 174°", "delta_e_kcal_per_mol": 0.00}
{"conformer": "2", "shape": "C1-C2-O3-C4 169°; C2-O3-C4-O5 -69°; O3-C4-O5-C6 -64°; C4-O5-C6-C7 87°; C12-C13-N14-N15 65°", "delta_e_kcal_per_mol": 0.66}
{"conformer": "3", "shape": "C1-C2-O3-C4 -175°; C2-O3-C4-O5 -65°; O3-C4-O5-C6 -59°; C4-O5-C6-C7 172°; C12-C13-N14-N15 -57°; hydrogen bond N14-H···N8 2.18 Å", "delta_e_kcal_per_mol": 0.93}
{"conformer": "4", "shape": "C1-C2-O3-C4 175°; C2-O3-C4-O5 -81°; O3-C4-O5-C6 -76°; C4-O5-C6-C7 116°; C12-C13-N14-N15 -174°", "delta_e_kcal_per_mol": 1.04}
{"conformer": "5", "shape": "C1-C2-O3-C4 173°; C2-O3-C4-O5 68°; O3-C4-O5-C6 -175°; C4-O5-C6-C7 100°; C12-C13-N14-N15 -57°", "delta_e_kcal_per_mol": 4.22}

**CCO[C@]1(O[C@H]2[C@H]3NCC[C@@H]3C[C@@H]2NN)CO1**

{"conformer": "1", "shape": "C1-C2-O3-C4 -171°; C2-O3-C4-O5 -60°; O3-C4-O5-C6 -59°; C4-O5-C6-C7 151°; C12-C13-N14-N15 166°", "delta_e_kcal_per_mol": 0.00}
{"conformer": "2", "shape": "C1-C2-O3-C4 175°; C2-O3-C4-O5 70°; O3-C4-O5-C6 64°; C4-O5-C6-C7 126°; C12-C13-N14-N15 178°", "delta_e_kcal_per_mol": 1.15}
{"conformer": "3", "shape": "C1-C2-O3-C4 167°; C2-O3-C4-O5 -108°; O3-C4-O5-C6 43°; C4-O5-C6-C7 84°; C12-C13-N14-N15 -70°; hydrogen bond N8-H···O17 2.16 Å", "delta_e_kcal_per_mol": 1.34}
{"conformer": "4", "shape": "C1-C2-O3-C4 176°; C2-O3-C4-O5 -65°; O3-C4-O5-C6 -64°; C4-O5-C6-C7 136°; C12-C13-N14-N15 69°", "delta_e_kcal_per_mol": 1.74}

**CCO[C@]1(O[C@H]2[C@@H]3NCC[C@H]3C[C@H]2NN)CO1**

{"conformer": "1", "shape": "C1-C2-O3-C4 -101°; C2-O3-C4-O5 -68°; O3-C4-O5-C6 -73°; C4-O5-C6-C7 74°; C12-C13-N14-N15 -169°", "delta_e_kcal_per_mol": 0.00}
{"conformer": "2", "shape": "C1-C2-O3-C4 169°; C2-O3-C4-O5 179°; O3-C4-O5-C6 69°; C4-O5-C6-C7 150°; C12-C13-N14-N15 63°; hydrogen bond N14-H···O3 2.27 Å", "delta_e_kcal_per_mol": 0.38}
{"conformer": "3", "shape": "C1-C2-O3-C4 -91°; C2-O3-C4-O5 -117°; O3-C4-O5-C6 62°; C4-O5-C6-C7 74°; C12-C13-N14-N15 -72°", "delta_e_kcal_per_mol": 1.83}
{"conformer": "4", "shape": "C1-C2-O3-C4 58°; C2-O3-C4-O5 -89°; O3-C4-O5-C6 -58°; C4-O5-C6-C7 102°; C12-C13-N14-N15 64°", "delta_e_kcal_per_mol": 1.94}
{"conformer": "5", "shape": "C1-C2-O3-C4 178°; C2-O3-C4-O5 -64°; O3-C4-O5-C6 -62°; C4-O5-C6-C7 134°; C12-C13-N14-N15 -51°", "delta_e_kcal_per_mol": 3.13}